## Bonds broken and formed (computed, gas phase, 298.15 K, bond dissociation enthalpies in kJ/mol, from a machine-learned potential, ±3 kJ/mol)

CC(C)CC(C(=O)NCN(C)C)N(C)C + OO (hydrogen peroxide) -> CN(C)CNO + CC(C)CC(C(=O)O)N(C)C; broken N-C in CC(C)CC(C(=O)NCN(C)C)N(C)C 404, O-O in OO (hydrogen peroxide) 210; formed N-O in CN(C)CNO 260, C-O in CC(C)CC(C(=O)O)N(C)C 448; ΔH 614 - 708 = -94 kJ/mol